**Geometry and vibrations, computed (isolated molecules, Å, at the energy minimum)**

CO/C=C\c1cccc(P(C)C)c1, C11H15OP:

Frequencies (harmonic, cm-1): 18, 37, 60, 78, 97, 161, 163, 190, 204, 208, 242, 267, 286, 341, 348, 403, 408, 471, 529, 608, 677, 702, 709, 723, 750, 752, 812, 828, 868, 888, 924, 926, 933, 937, 968, 996, 1012, 1020, 1105, 1128, 1154, 1184, 1190, 1220, 1230, 1295, 1314, 1321, 1327, 1352, 1441, 1446, 1465, 1467, 1476, 1480, 1489, 1506, 1512, 1513, 1612, 1636, 1707, 3025, 3027, 3028, 3098, 3112, 3114, 3126, 3128, 3155, 3161, 3170, 3179, 3186, 3198, 3222
Zero-point energy: 610.3 kJ/mol
Entropy at 298.15 K (vibrations below 60 cm^-1 counted as 60): 505.8 J/(mol K)
Rotational constants (GHz): 0.832, 0.507, 0.344

28
C11H15OP
C -1.6450 0.4804 0.1148
H 0.3751 -0.1961 0.2979
H -0.7529 1.1428 -3.6107
C 0.5565 -0.9118 3.7021
H -3.0360 1.6310 -2.7714
H -1.7672 -0.2801 3.5196
C -2.5999 0.9960 -0.7742
C 1.8050 -1.6809 -1.9367
H 2.8207 -2.0053 -2.1639
C -0.3647 0.2037 -0.3785
C -2.2864 1.2303 -2.1033
H 1.1156 -2.2810 -2.5287
H 1.5907 -1.1750 3.5078
H -3.0714 0.5027 1.7460
H -3.5948 1.2152 -0.4085
O -0.0115 -0.5369 2.4565
P 1.6261 0.0895 -2.4031
H 1.6045 -1.8508 -0.8781
C -0.0362 0.4383 -1.7154
H 2.4661 0.4619 -0.1067
C 2.6979 0.8312 -1.1061
H 3.7368 0.5951 -1.3369
C -2.0440 0.2653 1.5039
H 0.0346 -1.7727 4.1218
H 2.5844 1.9141 -1.1195
H 0.5195 -0.0816 4.4084
C -1.3178 -0.1805 2.5383
C -1.0056 0.9553 -2.5754

COC/C=C/c1cccc(B(O)O)c1, C10H13BO3:

Frequencies (harmonic, cm-1): 18, 23, 58, 77, 96, 124, 138, 178, 214, 268, 284, 343, 350, 400, 413, 457, 480, 495, 532, 551, 592, 629, 684, 711, 727, 801, 835, 891, 924, 942, 951, 991, 997, 1000, 1006, 1018, 1030, 1104, 1109, 1144, 1159, 1185, 1198, 1216, 1235, 1286, 1308, 1320, 1348, 1354, 1383, 1395, 1417, 1457, 1477, 1495, 1499, 1518, 1529, 1630, 1646, 1705, 2993, 2998, 3062, 3088, 3135, 3142, 3149, 3157, 3177, 3185, 3201, 3862, 3898
Zero-point energy: 576.6 kJ/mol
Entropy at 298.15 K (vibrations below 60 cm^-1 counted as 60): 501.4 J/(mol K)
Rotational constants (GHz): 1.465, 0.262, 0.234

27
C10H13BO3
H 3.9816 1.3216 -0.5017
H -5.1224 0.4324 -1.3001
C -4.2709 0.0451 -0.7490
C -3.3745 0.0027 1.4198
C 2.1049 1.9213 0.3118
H 3.7145 -3.2431 -1.6496
H 2.4319 2.9362 0.4890
H -4.2900 -1.0493 -0.7792
H -1.1361 -1.2925 0.7074
C 1.2758 -0.6825 -0.1173
H -3.3473 0.3896 -1.2196
C 0.3779 0.2316 0.4356
H 0.1506 2.2669 1.1044
O -4.3911 0.5134 0.5769
C -2.0214 0.5522 1.0937
O 3.0547 -2.6621 -1.2661
H -1.9277 1.6322 1.1260
C 2.5816 -0.3258 -0.4714
H 0.9528 -1.7028 -0.2822
C 0.8157 1.5429 0.6544
B 3.5351 -1.4004 -1.0912
C 2.9794 0.9946 -0.2488
C -0.9807 -0.2188 0.7610
H -3.3523 -1.0925 1.3665
H 5.1015 -0.2493 -1.3290
H -3.6685 0.2904 2.4288
O 4.8248 -1.1539 -1.4702

COC/C=C/c1cccc(C(C)(C)C)c1, C14H20O:

Frequencies (harmonic, cm-1): 12, 36, 60, 81, 90, 123, 133, 212, 221, 232, 269, 275, 292, 322, 333, 337, 349, 360, 387, 420, 457, 476, 533, 539, 617, 633, 709, 712, 797, 834, 844, 908, 925, 935, 946, 950, 956, 962, 991, 997, 1009, 1017, 1048, 1054, 1102, 1116, 1138, 1157, 1185, 1192, 1217, 1229, 1246, 1246, 1283, 1313, 1318, 1321, 1356, 1358, 1398, 1400, 1402, 1430, 1470, 1477, 1487, 1490, 1493, 1495, 1499, 1507, 1513, 1519, 1522, 1528, 1627, 1651, 1705, 2992, 2998, 3028, 3029, 3033, 3061, 3086, 3103, 3104, 3109, 3110, 3115, 3118, 3130, 3141, 3159, 3173, 3183, 3200, 3212
Zero-point energy: 806.7 kJ/mol
Entropy at 298.15 K (vibrations below 60 cm^-1 counted as 60): 530.7 J/(mol K)
Rotational constants (GHz): 1.020, 0.269, 0.235

35
C14H20O
H 2.9475 -2.9356 -0.7065
C 2.9497 -3.9730 -1.0486
H 3.7704 -4.1210 -1.7440
H -0.9201 2.6654 2.3206
C 0.6137 -4.1677 -0.9187
H -0.1979 -4.6155 -1.4916
H 0.7389 -4.7412 0.0080
H 0.2369 1.7315 -2.0771
C -0.4696 0.6580 2.8807
H -0.9419 2.9689 -2.5059
O 1.7623 -4.3006 -1.7372
C -0.6919 1.6710 1.9621
C -0.7578 2.1166 -1.8514
H -0.5247 0.8692 3.9396
H -0.0014 -1.4214 3.1604
H -3.0330 2.3566 -0.3437
H 1.1716 3.2979 -0.3071
H -0.0097 4.5000 -0.8447
C 0.1597 3.6731 -0.1533
H -2.4682 3.9485 -0.8695
C -0.3315 0.1296 0.1671
H -0.2746 -0.0893 -0.8883
C 0.2988 -2.7414 -0.5939
C -0.1755 -0.6295 2.4436
H -1.4910 1.3465 -2.0931
H -2.4058 3.5070 0.8372
H 3.0900 -4.6259 -0.1808
C 0.2109 -2.2794 0.6584
H 0.0948 4.0634 0.8614
C -0.1042 -0.9095 1.0811
C -2.2803 3.1274 -0.1761
H 0.1469 -2.0870 -1.4450
C -0.8715 2.5654 -0.3968
C -0.6247 1.4228 0.5832
H 0.3831 -2.9810 1.4700

COC/C=C\c1cccc(C(C)(C)C)c1, C14H20O:

Frequencies (harmonic, cm-1): 24, 49, 61, 95, 114, 134, 148, 222, 229, 237, 269, 276, 295, 320, 326, 336, 349, 388, 425, 436, 463, 484, 525, 538, 620, 679, 702, 724, 762, 814, 836, 921, 930, 945, 956, 957, 966, 982, 994, 997, 1001, 1016, 1048, 1055, 1096, 1115, 1144, 1148, 1186, 1194, 1218, 1225, 1246, 1246, 1253, 1287, 1305, 1329, 1355, 1399, 1400, 1400, 1429, 1451, 1458, 1478, 1487, 1491, 1495, 1499, 1510, 1512, 1514, 1524, 1526, 1530, 1625, 1651, 1695, 2987, 2994, 3026, 3027, 3029, 3032, 3048, 3100, 3102, 3109, 3110, 3115, 3118, 3138, 3145, 3174, 3176, 3184, 3192, 3211
Zero-point energy: 808.0 kJ/mol
Entropy at 298.15 K (vibrations below 60 cm^-1 counted as 60): 521.4 J/(mol K)
Rotational constants (GHz): 0.729, 0.473, 0.317

35
C14H20O
H -1.3039 -2.3778 3.1846
C 3.0654 0.0290 -0.4542
C 0.8403 1.8777 -2.7113
H 3.9682 0.3765 -0.9393
C -2.5553 2.3062 -1.4578
H 2.0547 -1.6054 2.3264
C -1.5590 -0.2446 1.5819
H 4.0923 -0.8084 1.2265
H 0.9062 2.2925 -3.7091
C 0.7223 -0.8909 0.7949
C 1.7594 0.9766 -2.3394
H -1.1451 0.5182 2.2426
H -2.3981 2.3374 -0.3748
H -1.7927 0.2224 0.6259
H -3.4371 1.7099 -1.6747
C 1.8234 0.2655 -1.0528
C -0.2591 2.4033 -1.8465
C 0.6721 -0.2126 -0.4275
C -0.5743 -1.4063 1.4113
C 3.1328 -0.6349 0.7592
H 2.5523 0.7450 -3.0424
C -1.1891 -2.4543 0.4767
H -2.7131 3.3285 -1.8151
H -0.4097 3.4682 -2.0583
C -0.3478 -2.0477 2.7778
H -0.2763 -0.0678 -0.9283
H -0.5093 -3.2961 0.3438
H 0.3036 -2.9192 2.7100
C 1.9708 -1.0870 1.3831
H 0.0913 -1.3413 3.4826
H -2.1243 -2.8294 0.8957
O -1.4647 1.7028 -2.1169
H -0.0025 2.3034 -0.7863
H -1.4017 -2.0330 -0.5053
H -2.4920 -0.6063 2.0170

COC/C=C/c1cccc(C(C)=O)c1, C12H14O2:

Frequencies (harmonic, cm-1): 22, 40, 68, 70, 94, 142, 153, 174, 202, 234, 237, 280, 321, 358, 415, 435, 470, 506, 543, 595, 625, 670, 699, 746, 781, 827, 898, 932, 939, 951, 994, 997, 1001, 1017, 1042, 1047, 1072, 1101, 1118, 1176, 1188, 1189, 1214, 1236, 1270, 1276, 1311, 1328, 1347, 1350, 1393, 1423, 1475, 1478, 1481, 1488, 1500, 1506, 1516, 1522, 1628, 1649, 1715, 1744, 2958, 2980, 2996, 3048, 3053, 3119, 3143, 3162, 3167, 3177, 3181, 3194, 3204, 3210
Zero-point energy: 609.0 kJ/mol
Entropy at 298.15 K (vibrations below 60 cm^-1 counted as 60): 502.6 J/(mol K)
Rotational constants (GHz): 1.600, 0.271, 0.233

28
C12H14O2
C 0.0115 1.1983 0.5934
C -0.0727 -1.8326 -1.6807
C 0.0480 0.3349 -0.5934
H -0.3513 -5.2026 -2.4896
H 0.0782 -0.2811 2.0940
C -0.0465 3.8950 3.7507
H 0.8732 3.7777 4.3318
C 0.0131 1.6832 3.0434
H 0.5461 0.6080 -3.9498
H 0.9177 1.5174 3.6456
H -0.0112 2.2654 0.4120
C 0.3557 0.1398 -2.9946
H -0.9020 3.7104 4.4072
C 0.0319 0.7763 1.8600
C 0.1798 -1.2357 -2.9179
H -0.1011 4.9098 3.3685
C -0.1416 -1.0458 -0.5341
H 0.4275 1.9862 -1.9084
O -0.5116 -3.7986 -0.4521
O -0.0595 3.0269 2.6417
C -0.2791 -3.3070 -1.5386
H -0.8427 1.4336 3.6867
H 0.2357 -1.8339 -3.8157
H -0.3553 -1.5427 0.4015
H -0.9351 -3.8660 -3.5062
C -0.1879 -4.1682 -2.7729
C 0.2874 0.9151 -1.8444
H 0.7918 -4.0639 -3.2385

COC/C=C/c1cccc(C(F)F)c1, C11H12F2O:

Frequencies (harmonic, cm-1): 14, 20, 58, 77, 97, 126, 155, 194, 214, 272, 288, 344, 357, 407, 436, 476, 506, 554, 563, 628, 690, 710, 782, 826, 843, 918, 929, 950, 958, 992, 1002, 1008, 1018, 1096, 1104, 1118, 1134, 1158, 1186, 1194, 1204, 1217, 1268, 1298, 1316, 1322, 1351, 1352, 1388, 1400, 1406, 1470, 1478, 1495, 1499, 1518, 1531, 1639, 1657, 1706, 2994, 2999, 3063, 3085, 3087, 3136, 3144, 3160, 3188, 3190, 3203, 3214
Zero-point energy: 546.6 kJ/mol
Entropy at 298.15 K (vibrations below 60 cm^-1 counted as 60): 492.9 J/(mol K)
Rotational constants (GHz): 1.469, 0.259, 0.233

26
C11H12F2O
H 3.0424 2.4529 1.4830
H 1.7310 1.7494 -0.5895
C -2.7062 -0.8533 -0.3761
H 5.0874 -0.6697 0.0302
H 3.3289 -0.7872 -0.1998
H -2.2040 1.3325 -2.9051
H -0.1589 1.7621 -1.6213
C -0.6047 0.3211 -0.0844
C -0.8632 1.0229 -1.2673
O 4.0775 0.9707 0.6263
F -4.3996 -2.4020 -0.8909
C 4.1207 -0.4310 0.4630
C -1.5463 -0.6122 0.3526
H 0.6299 0.0030 1.6669
C 1.6831 1.2426 0.3678
C -2.9500 -0.1532 -1.5514
C -3.7187 -1.8340 0.1380
C 0.6137 0.5167 0.7102
C 2.8819 1.4007 1.2494
H 4.0229 -0.9380 1.4285
H -4.4544 -1.3866 0.8063
C -2.0207 0.7848 -1.9917
F -3.1090 -2.8372 0.8226
H -3.8483 -0.3453 -2.1192
H -1.3621 -1.1679 1.2622
H 2.7267 0.8582 2.1899